Geometry (calculated, isolated molecules, Å, at the energy minimum):

**c1ccc(CCC[C@H]2CCCCS2)cc1, C14H20S**

35
c1ccc(CCC[C@H]2CCCCS2)cc1 C14H20S
C -2.18 -1.24 -3.92
C -2.11 0.06 -3.44
C -2.18 0.30 -2.07
C -2.32 -0.75 -1.16
C -2.35 -0.50 0.32
C -1.06 -0.91 1.02
C 0.15 -0.11 0.55
C 1.45 -0.51 1.24
C 2.69 0.09 0.57
C 2.79 1.61 0.71
C 2.87 2.06 2.16
C 1.65 1.64 2.96
S 1.45 -0.16 3.03
C -2.39 -2.05 -1.66
C -2.33 -2.30 -3.03
H -2.13 -1.43 -4.98
H -2.01 0.89 -4.13
H -2.13 1.32 -1.70
H -3.19 -1.05 0.76
H -2.54 0.56 0.51
H -0.87 -1.98 0.84
H -1.17 -0.79 2.10
H 0.28 -0.25 -0.53
H -0.05 0.95 0.71
H 1.54 -1.60 1.20
H 3.58 -0.36 1.01
H 2.67 -0.18 -0.49
H 3.67 1.95 0.17
H 1.93 2.08 0.23
H 2.96 3.15 2.20
H 3.76 1.64 2.63
H 0.74 2.09 2.55
H 1.72 1.95 4.00
H -2.51 -2.87 -0.97
H -2.39 -3.31 -3.39

Rotational constants (GHz): 1.136, 0.238, 0.221

**c1ccc(CCC[C@H]2CCCCS[C@@H]3C[C@H]23)cc1, C17H24S**

42
c1ccc(CCC[C@H]2CCCCS[C@@H]3C[C@H]23)cc1 C17H24S
C 2.12 0.96 -4.54
C 2.05 -0.41 -4.32
C 0.91 -0.96 -3.74
C -0.18 -0.16 -3.39
C -1.39 -0.75 -2.72
C -1.49 -0.38 -1.24
C -0.32 -0.89 -0.42
C -0.30 -0.39 1.03
C -1.49 -0.94 1.82
C -1.49 -0.60 3.31
C -1.55 0.90 3.65
C -0.26 1.50 4.19
S 1.07 1.80 3.00
C 1.67 0.16 2.68
C 2.27 -0.07 1.32
C 1.00 -0.77 1.70
C -0.10 1.21 -3.63
C 1.04 1.77 -4.20
H 3.00 1.40 -4.99
H 2.88 -1.04 -4.58
H 0.86 -2.03 -3.57
H -2.29 -0.41 -3.24
H -1.37 -1.84 -2.82
H -2.43 -0.77 -0.85
H -1.54 0.71 -1.15
H -0.31 -1.98 -0.43
H 0.61 -0.57 -0.90
H -0.36 0.70 1.01
H -1.51 -2.02 1.71
H -2.42 -0.56 1.38
H -2.36 -1.10 3.76
H -0.61 -1.04 3.79
H -2.31 1.06 4.41
H -1.87 1.47 2.77
H 0.13 0.88 5.00
H -0.45 2.49 4.60
H 2.18 -0.30 3.52
H 3.19 -0.64 1.26
H 2.19 0.74 0.61
H 1.09 -1.82 1.95
H -0.94 1.84 -3.37
H 1.08 2.84 -4.38

Rotational constants (GHz): 0.685, 0.184, 0.167